Calculated electron affinities of radicals (isolated molecules, 298.15 K, from a machine-learned potential, ±0.5 kcal/mol)

radical,anion,electron affinity (kcal/mol)
[NH]Cc1csc(O)n1,[NH-]Cc1csc(O)n1,22.4
NCc1csc([O])n1,NCc1csc([O-])n1,62.6
[NH]Cc1csc([N+](=O)[O-])n1,[NH-]Cc1csc([N+](=O)[O-])n1,37.6